Bond lengths and angles, calculated (isolated molecules, atoms numbered as in the SMILES, hydrogens last):

O=C(COC(F)(F)F)O/N=C\S

bond     length (Å)
O1=C2    1.189
C2-C3    1.518
C3-O4    1.418
O4-C5    1.342
C5-F6    1.316
C5-F7    1.341
C5-F8    1.334
C2-O9    1.370
O9-N10   1.415
N10=C11  1.279
C11-S12  1.735
C3-H13   1.087
C3-H14   1.085
C11-H15  1.081
S12-H16  1.338

angle        value (degrees)
O1-C2-C3     125.5
O1-C2-O9     118.5
C3-C2-O9     115.9
C2-C3-O4     109.6
C3-O4-C5     115.0
O4-C5-F6     108.3
O4-C5-F7     111.9
O4-C5-F8     112.8
F6-C5-F7     108.4
F6-C5-F8     109.1
F7-C5-F8     106.3
C2-O9-N10    112.7
O9-N10-C11   110.5
N10-C11-S12  130.3

C=CO[C@@H](/C=C/C(=O)O)[Si](C)(C)C

bond      length (Å)
C1=C2     1.332
C2-O3     1.361
O3-C4     1.428
C4-C5     1.483
C5=C6     1.336
C6-C7     1.472
C7=O8     1.207
C7-O9     1.351
C4-Si10   1.915
Si10-C11  1.860
Si10-C12  1.862
Si10-C13  1.865
C1-H14    1.078
C1-H15    1.078
C2-H16    1.081
C4-H17    1.098
C5-H18    1.086
C6-H19    1.080
O9-H20    0.965
C11-H21   1.091
C11-H22   1.090
C11-H23   1.090
C12-H24   1.090
C12-H25   1.091
C12-H26   1.091
C13-H27   1.091
C13-H28   1.091
C13-H29   1.091

angle         value (degrees)
C1-C2-O3      128.0
C2-O3-C4      117.1
O3-C4-C5      113.6
O3-C4-Si10    105.6
C5-C4-Si10    110.9
C4-C5-C6      125.6
C5-C6-C7      119.5
C6-C7-O8      126.3
C6-C7-O9      111.5
O8-C7-O9      122.2
C4-Si10-C11   107.9
C4-Si10-C12   107.2
C4-Si10-C13   107.5
C11-Si10-C12  111.4

C=CO[C@@H](/C=C\C(=O)O)[Si](C)(C)C

bond      length (Å)
C1=C2     1.333
C2-O3     1.358
O3-C4     1.437
C4-C5     1.485
C5=C6     1.342
C6-C7     1.467
C7=O8     1.210
C7-O9     1.350
C4-Si10   1.917
Si10-C11  1.862
Si10-C12  1.865
Si10-C13  1.862
C1-H14    1.078
C1-H15    1.078
C2-H16    1.081
C4-H17    1.091
C5-H18    1.085
C6-H19    1.080
O9-H20    0.965
C11-H21   1.090
C11-H22   1.091
C11-H23   1.091
C12-H24   1.091
C12-H25   1.091
C12-H26   1.090
C13-H27   1.091
C13-H28   1.089
C13-H29   1.092

angle         value (degrees)
C1-C2-O3      127.9
C2-O3-C4      116.2
O3-C4-C5      110.0
O3-C4-Si10    104.1
C5-C4-Si10    112.0
C4-C5-C6      128.6
C5-C6-C7      123.4
C6-C7-O8      126.7
C6-C7-O9      111.4
O8-C7-O9      122.0
C4-Si10-C11   106.4
C4-Si10-C12   107.2
C4-Si10-C13   110.1
C11-Si10-C12  111.1

NC(=O)N1C[C@@H]1C=O

bond    length (Å)
N1-C2   1.356
C2=O3   1.209
C2-N4   1.429
N4-C5   1.445
C5-C6   1.489
C6-C7   1.484
C7=O8   1.205
C6-N4   1.479
N1-H9   1.002
N1-H10  1.003
C5-H11  1.080
C5-H12  1.080
C6-H13  1.082
C7-H14  1.105

angle     value (degrees)
N1-C2-O3  124.7
N1-C2-N4  111.2
O3-C2-N4  124.1
C2-N4-C5  115.1
C2-N4-C6  113.6
C5-N4-C6  61.2
N4-C5-C6  60.5
C5-C6-C7  119.6
C5-C6-N4  58.3
C7-C6-N4  114.2
C6-C7-O8  123.6

CP(C)CC(=O)/C=C/C(C)(C)C

bond     length (Å)
C1-P2    1.832
P2-C3    1.839
P2-C4    1.866
C4-C5    1.502
C5=O6    1.221
C5-C7    1.480
C7=C8    1.337
C8-C9    1.504
C9-C10   1.533
C9-C11   1.523
C9-C12   1.532
C1-H13   1.089
C1-H14   1.090
C1-H15   1.089
C3-H16   1.089
C3-H17   1.090
C3-H18   1.090
C4-H19   1.088
C4-H20   1.090
C7-H21   1.082
C8-H22   1.086
C10-H23  1.091
C10-H24  1.091
C10-H25  1.090
C11-H26  1.090
C11-H27  1.090
C11-H28  1.090
C12-H29  1.091
C12-H30  1.090
C12-H31  1.091

angle       value (degrees)
C1-P2-C3    98.9
C1-P2-C4    100.4
C3-P2-C4    102.5
P2-C4-C5    114.7
C4-C5-O6    120.4
C4-C5-C7    120.6
O6-C5-C7    119.0
C5-C7-C8    125.4
C7-C8-C9    126.8
C8-C9-C10   107.6
C8-C9-C11   112.6
C8-C9-C12   108.2
C10-C9-C11  109.6
C10-C9-C12  109.1

O=[N+]([O-])CNS(=O)(=O)C[N+](=O)[O-]

bond     length (Å)
O1=N2    1.214
N2-O3    1.220
N2-C4    1.527
C4-N5    1.411
N5-S6    1.629
S6=O7    1.418
S6=O8    1.424
S6-C9    1.789
C9-N10   1.491
N10=O11  1.223
N10-O12  1.214
C4-H13   1.085
C4-H14   1.084
N5-H15   1.010
C9-H16   1.085
C9-H17   1.085

angle       value (degrees)
O1-N2-O3    126.3
O1-N2-C4    115.0
O3-N2-C4    118.7
N2-C4-N5    114.5
C4-N5-S6    122.5
N5-S6-O7    108.1
N5-S6-O8    106.3
N5-S6-C9    107.4
O7-S6-O8    123.0
O7-S6-C9    106.1
O8-S6-C9    105.2
S6-C9-N10   112.2
C9-N10-O11  117.6
C9-N10-O12  116.5